# Conformers (calculated, isolated molecules, atoms numbered as in the SMILES, hydrogens last, ±0.004 eV)

## C#CC/C=C/N(C)CC#CC

conformer: shape, ΔE (eV)
- 1: C2-C3-C4-C5 -4°; C4-C5-N6-C7 -10°; C5-N6-C8-C9 73°, 0.000
- 2: C2-C3-C4-C5 -125°; C4-C5-N6-C7 -10°; C5-N6-C8-C9 72°, 0.016
- 3: C2-C3-C4-C5 117°; C4-C5-N6-C7 -9°; C5-N6-C8-C9 72°, 0.017
- 4: C2-C3-C4-C5 4°; C4-C5-N6-C7 145°; C5-N6-C8-C9 70°, 0.019
- 5: C2-C3-C4-C5 -117°; C4-C5-N6-C7 144°; C5-N6-C8-C9 70°, 0.037

## C#CC/C=C\N(C)CC#CC

- 1: C2-C3-C4-C5 85°; C4-C5-N6-C7 151°; C5-N6-C8-C9 77°, 0.000
- 2: C2-C3-C4-C5 -104°; C4-C5-N6-C7 -158°; C5-N6-C8-C9 66°, 0.015
- 3: C2-C3-C4-C5 104°; C4-C5-N6-C7 158°; C5-N6-C8-C9 -67°, 0.015
- 4: C2-C3-C4-C5 142°; C4-C5-N6-C7 -159°; C5-N6-C8-C9 66°, 0.035
- 5: C2-C3-C4-C5 -129°; C4-C5-N6-C7 147°; C5-N6-C8-C9 68°, 0.040

## C#CC/C=C/N(C)CC(=C)C

- 1: C2-C3-C4-C5 6°; C4-C5-N6-C7 7°; C5-N6-C8-C9 -87°; N6-C8-C9-C10 -119°, 0.000
- 2: C2-C3-C4-C5 121°; C4-C5-N6-C7 7°; C5-N6-C8-C9 -86°; N6-C8-C9-C10 -119°, 0.017
- 3: C2-C3-C4-C5 -124°; C4-C5-N6-C7 -8°; C5-N6-C8-C9 -156°; N6-C8-C9-C10 -125°, 0.022
- 4: C2-C3-C4-C5 116°; C4-C5-N6-C7 -6°; C5-N6-C8-C9 87°; N6-C8-C9-C10 120°, 0.027
- 5: C2-C3-C4-C5 -3°; C4-C5-N6-C7 -6°; C5-N6-C8-C9 79°; N6-C8-C9-C10 -9°, 0.032

## C#CC/C=C\N(C)CC(=C)C

- 1: C2-C3-C4-C5 104°; C4-C5-N6-C7 172°; C5-N6-C8-C9 130°; N6-C8-C9-C10 -2°, 0.000
- 2: C2-C3-C4-C5 104°; C4-C5-N6-C7 160°; C5-N6-C8-C9 161°; N6-C8-C9-C10 122°, 0.004
- 3: C2-C3-C4-C5 90°; C4-C5-N6-C7 2°; C5-N6-C8-C9 -91°; N6-C8-C9-C10 -119°, 0.032
- 4: C2-C3-C4-C5 -143°; C4-C5-N6-C7 161°; C5-N6-C8-C9 163°; N6-C8-C9-C10 123°, 0.033
- 5: C2-C3-C4-C5 -141°; C4-C5-N6-C7 169°; C5-N6-C8-C9 136°; N6-C8-C9-C10 -6°, 0.043